Computed electron affinities of radicals (isolated molecules, 298.15 K, from a machine-learned potential, ±0.5 kcal/mol)

radical	anion	electron affinity (kcal/mol)
O=C(O)[C]1CCCC1	O=C(O)[C-]1CCCC1	32.8
O=C(O)[C]1CCC([SiH3])C1	O=C(O)[C-]1CCC([SiH3])C1	36.8
O=C[C]1CCC(C(=O)O)C1	O=C[C-]1CCC(C(=O)O)C1	40.5
O=CC1CC[C](C(=O)O)C1	O=CC1CC[C-](C(=O)O)C1	40.8
O=C(O)[CH]C1CCC(c2cccs2)C1	O=C(O)[CH-]C1CCC(c2cccs2)C1	44.4
O=C(O)[CH]C1CCC(B(O)O)C1	O=C(O)[CH-]C1CCC(B(O)O)C1	44.8
O=C(O)[CH]C1CCC(c2ccncc2)C1	O=C(O)[CH-]C1CCC(c2ccncc2)C1	48.7
[O]B(O)C1CCC(CC(=O)O)C1	O=C(O)CC1CCC(B([O-])O)C1	72.4
[O]C(=O)C1CCCC1	O=C([O-])C1CCCC1	77.6
[O]C(=O)C1CCC([SiH3])C1	O=C([O-])C1CCC([SiH3])C1	81.2
[O]C(=O)CC1CCC(c2cccs2)C1	O=C([O-])CC1CCC(c2cccs2)C1	82.7
[O]C(=O)C1CCC(C=O)C1	O=CC1CCC(C(=O)[O-])C1	85.7
[O]C(=O)CC1CCC(c2ccncc2)C1	O=C([O-])CC1CCC(c2ccncc2)C1	86.2
[O]C(=O)CC1CCC(B(O)O)C1	O=C([O-])CC1CCC(B(O)O)C1	88.2